Enthalpies of homolysis (computed, isolated molecules, 298.15 K, ±0.4 kcal/mol)

C=Cc1cocc1CO

bond: radicals formed | enthalpy of homolysis (kcal/mol)
- C-O: [CH2]c1cocc1C=C + hydroxyl radical, [OH] | 83.7
- C-H: C=Cc1cocc1[CH]O + hydrogen atom, [H] | 87.0
- C-H: C=[C]c1cocc1CO + hydrogen atom, [H] | 105.2
- C-C: C=Cc1[c]coc1 + [CH2]O | 106.3
- O-H: C=Cc1cocc1C[O] + hydrogen atom, [H] | 106.7
- C-H: [CH]=Cc1cocc1CO + hydrogen atom, [H] | 111.8
- C-H: C=Cc1co[c]c1CO + hydrogen atom, [H] | 119.7
- C-H: C=Cc1[c]occ1CO + hydrogen atom, [H] | 119.8
- C-C: vinyl radical, [CH]=C + OCc1[c]coc1 | 124.1

CCC1CC(CN)CO1

- C-C: CCC1C[CH]CO1 + [CH2]N | 80.4
- C-C: ethyl radical, [CH2]C + NCC1C[CH]OC1 | 85.3
- C-N: [CH2]C1COC(CC)C1 + amino radical, [NH2] | 85.7
- C-H: CCC1CC([CH]N)CO1 + hydrogen atom, [H] | 91.0
- C-C: methyl radical, [CH3] + [CH2]C1CC(CN)CO1 | 91.1
- C-H: CC[C]1CC(CN)CO1 + hydrogen atom, [H] | 92.9
- C-H: CCC1CC(CN)[CH]O1 + hydrogen atom, [H] | 93.6
- C-H: CCC1C[C](CN)CO1 + hydrogen atom, [H] | 96.9
- C-H: CCC1[CH]C(CN)CO1 + hydrogen atom, [H] | 98.8
- C-H: C[CH]C1CC(CN)CO1 + hydrogen atom, [H] | 100.0
- N-H: CCC1CC(C[NH])CO1 + hydrogen atom, [H] | 100.1
- C-H: [CH2]CC1CC(CN)CO1 + hydrogen atom, [H] | 101.9

CCNCC(N)=O

- C-N: CC[NH] + [CH2]C(N)=O | 81.4
- C-C: [CH2]NCC + N[C]=O | 81.7
- C-N: ethyl radical, [CH2]C + [NH]CC(N)=O | 82.4
- C-C: methyl radical, [CH3] + [CH2]NCC(N)=O | 83.7
- C-H: CCN[CH]C(N)=O + hydrogen atom, [H] | 86.1
- C-H: C[CH]NCC(N)=O + hydrogen atom, [H] | 92.9
- N-H: CC[N]CC(N)=O + hydrogen atom, [H] | 93.9
- C-N: CCNC[C]=O + amino radical, [NH2] | 99.7
- C-H: [CH2]CNCC(N)=O + hydrogen atom, [H] | 101.8
- N-H: CCNCC([NH])=O + hydrogen atom, [H] | 113.9

C=CC(=C)O

- O-H: C=CC(=C)[O] + hydrogen atom, [H] | 86.4
- C-O: C=[C]C=C + hydroxyl radical, [OH] | 101.6
- C-H: C=[C]C(=C)O + hydrogen atom, [H] | 105.8
- C-H: [CH]=CC(=C)O + hydrogen atom, [H] | 111.4
- C-H: [CH]=C(O)C=C + hydrogen atom, [H] | 114.0
- C-C: vinyl radical, [CH]=C + C=[C]O | 115.3

CNC(=O)CN[N+](=O)[O-]

- N-N: CNC(=O)C[NH] + O=[N+][O-] | 48.3
- C-C: CN[C]=O + [CH2]N[N+](=O)[O-] | 82.0
- C-N: [CH2]C(=O)NC + [NH][N+](=O)[O-] | 87.6
- C-H: CNC(=O)[CH]N[N+](=O)[O-] + hydrogen atom, [H] | 88.4
- C-H: [CH2]NC(=O)CN[N+](=O)[O-] + hydrogen atom, [H] | 94.6
- C-N: methyl radical, [CH3] + [NH]C(=O)CN[N+](=O)[O-] | 96.7
- C-N: C[NH] + O=[C]CN[N+](=O)[O-] | 99.1
- N-H: CNC(=O)C[N][N+](=O)[O-] + hydrogen atom, [H] | 101.7
- N-H: C[N]C(=O)CN[N+](=O)[O-] + hydrogen atom, [H] | 107.5

Oc1cccc(O)c1

- O-H: [O]c1cccc(O)c1 + hydrogen atom, [H] | 87.1
- C-O: hydroxyl radical, [OH] + Oc1c[c]ccc1 | 111.6
- C-H: Oc1c[c]cc(O)c1 + hydrogen atom, [H] | 112.8
- C-H: Oc1[c]ccc(O)c1 + hydrogen atom, [H] | 114.4
- C-H: Oc1[c]c(O)ccc1 + hydrogen atom, [H] | 114.8

OCN1CCN=N1

- C-N: [CH2]O + C1CN=N[N]1 | 80.6
- C-H: OCN1C[CH]N=N1 + hydrogen atom, [H] | 82.5
- C-O: hydroxyl radical, [OH] + [CH2]N1CCN=N1 | 91.9
- C-H: OCN1[CH]CN=N1 + hydrogen atom, [H] | 92.0
- C-H: O[CH]N1CCN=N1 + hydrogen atom, [H] | 94.7
- O-H: [O]CN1CCN=N1 + hydrogen atom, [H] | 107.1

C#CC=C=CCF

- C-C: [CH]=C=CC#C + [CH2]F | 75.4
- C-H: C#C[C]=C=CCF + hydrogen atom, [H] | 83.2
- C-H: C#CC=C=[C]CF + hydrogen atom, [H] | 85.5
- C-H: C#CC=C=C[CH]F + hydrogen atom, [H] | 88.0
- C-F: C#CC=C=C[CH2] + fluorine atom, [F] | 99.1
- C-C: [C]#C + [CH]=C=CCF | 115.1
- C-H: [C]#CC=C=CCF + hydrogen atom, [H] | 131.1